Reaction enthalpies from bond strengths (calculated, gas phase, 298.15 K, bond dissociation enthalpies in kJ/mol, from a machine-learned potential, ±2 kJ/mol)

CC(=O)OCC#CCC(N)=O + OO -> NC(=O)CC#CO + CC(=O)OCO
Broken: C-C in CC(=O)OCC#CCC(N)=O 519.2, O-O in OO 209.5
Formed: C-O in NC(=O)CC#CO 508.7, C-O in CC(=O)OCO 421.3
ΔH = 728.7 - 930.0 = -201.3 kJ/mol

CC(=O)OCC#CCCO + S -> CC(=O)OS + CC#CCCO
Broken: O-C in CC(=O)OCC#CCCO 318.8, S-H in S 380.5
Formed: O-S in CC(=O)OS 255.4, C-H in CC#CCCO 381.4
ΔH = 699.3 - 636.8 = 62.5 kJ/mol